**Geometry (computed, gas phase, Å, at the energy minimum)**

23
C9H12OS
C -0.363 0.842 1.614
H -0.611 2.978 1.609
H -1.056 3.104 -0.830
H -0.844 -2.377 1.207
H 2.571 -0.956 2.534
C 2.612 -1.097 1.455
H 2.384 -0.160 0.952
C -0.859 2.159 -0.345
C -0.606 -0.236 -0.529
S 1.478 -2.393 0.936
C -0.611 2.078 1.012
C -0.364 -0.314 0.847
C -0.857 0.995 -1.120
H -0.076 -1.557 2.565
H -0.578 -1.144 -1.113
H -1.872 -0.699 -2.925
C -0.083 -1.646 1.479
O -1.113 1.171 -2.443
C -1.113 0.012 -3.254
H 3.612 -1.421 1.176
H -1.344 0.351 -4.258
H -0.171 0.782 2.677
H -0.135 -0.473 -3.247

Structure: COc1cccc(CSC)c1

29
C10H15O2PS
H 1.113 -2.255 -3.235
H 2.366 -2.956 -2.217
H 0.345 -2.978 1.316
C 1.492 -2.305 -2.214
H -0.301 0.174 -2.900
C 0.240 1.804 -1.621
C -0.079 1.429 0.715
S -0.009 2.004 2.382
H -1.826 -2.043 -0.385
C -0.633 -0.328 -0.842
H -0.840 -0.482 1.300
C -0.236 0.523 -1.877
C 1.034 -2.741 0.505
H 1.797 -1.308 -1.894
H 0.548 2.439 -2.440
H -2.359 1.884 2.523
H -1.630 3.048 3.668
C 0.327 2.271 -0.314
C -0.553 0.146 0.467
O 0.132 0.865 3.241
H -1.791 3.483 1.941
O 0.927 3.087 2.443
H 1.889 -3.412 0.593
H 1.380 -1.714 0.621
C -1.085 -1.726 -1.121
P 0.228 -3.051 -1.113
H 0.714 3.253 -0.085
C -1.624 2.674 2.646
H -1.565 -1.786 -2.100

Structure: CP(C)Cc1cccc(S(C)(=O)=O)c1

25
C9H12NO2P
O 0.968 -1.179 -3.548
C 1.626 -0.572 -1.421
C -2.379 0.811 -0.646
H -1.649 -1.998 0.433
H -1.340 1.214 2.957
N 1.864 -0.704 -2.866
H -0.580 1.724 1.433
H 0.992 -0.254 2.331
O 2.944 -0.328 -3.298
C 0.146 -0.837 0.449
C 0.395 -0.958 -0.918
P -2.467 0.169 1.071
C 2.639 -0.067 -0.623
H -2.759 0.064 -1.343
H -2.143 2.395 1.930
H -1.096 -1.555 2.036
H -0.353 -1.348 -1.592
C 1.165 -0.340 1.267
H 3.166 0.420 1.393
C 2.394 0.040 0.740
C -1.193 -1.193 1.011
C -1.527 1.496 1.922
H -3.024 1.687 -0.714
H 3.580 0.219 -1.064
H -1.369 1.095 -0.941

Structure: CP(C)Cc1cccc([N+](=O)[O-])c1

27
C10H14NOP
N 2.684 -0.332 1.622
H -3.438 -0.476 2.253
H 3.230 -0.317 2.463
H 1.950 0.338 1.490
C 3.092 -1.142 0.614
H 2.606 1.426 -1.617
C 0.662 2.283 -1.313
C 1.596 1.257 -1.265
C -3.212 -0.899 -0.749
C -2.472 -0.175 1.847
H -4.199 -1.228 -0.426
H 1.793 -2.074 -0.752
H 0.943 3.250 -1.704
H -0.328 -1.180 0.063
H -2.033 0.555 2.526
P -2.746 0.603 0.204
C -0.636 2.065 -0.859
H -1.825 -1.051 1.797
H 2.990 -1.029 -1.482
O 4.041 -1.893 0.717
C -1.014 0.819 -0.358
H -2.506 -1.719 -0.612
H -3.267 -0.650 -1.808
C 1.245 0.000 -0.765
C -0.059 -0.202 -0.320
H -1.365 2.864 -0.896
C 2.268 -1.095 -0.669

Structure: CP(C)c1cccc(CC(N)=O)c1

33
C15H16FP
C -1.404 2.663 -1.964
F 4.091 -2.567 1.730
C 1.464 -2.455 -0.742
H -2.373 -1.065 1.541
C -0.874 0.441 -0.395
H -1.604 3.531 -2.576
H -2.604 3.347 -0.317
C 3.351 -0.770 0.411
H 4.091 -0.134 0.874
C -3.110 -0.312 1.820
H 2.282 -3.985 0.555
H -3.464 -0.525 2.828
H 0.729 -3.113 -1.186
C 2.481 -0.292 -0.559
H -0.274 2.001 2.729
H -0.645 -0.424 0.216
C 0.583 -0.578 -2.188
H -0.039 -1.392 -2.566
H 2.534 0.748 -0.855
C 3.255 -2.099 0.788
H 1.149 -0.199 -3.040
C 2.327 -2.955 0.231
P -2.428 1.395 1.789
H -0.327 0.256 2.417
H -1.177 0.943 3.816
C -1.704 1.447 0.105
C 1.529 -1.126 -1.150
C -1.967 2.560 -0.696
C -0.576 1.654 -2.442
C -0.304 0.530 -1.663
C -0.901 1.112 2.775
H -0.132 1.740 -3.426
H -3.958 -0.375 1.141

Structure: CP(C)c1cccc(Cc2ccc(F)cc2)c1